Bond lengths and angles (calculated, isolated molecules, atoms numbered as in the SMILES, hydrogens last):

FC(F)CN([C@H]1CCC[C@@H]1C(F)F)[C@@H]1C[C@@H]2CCO[C@H]21

{"bond": "F1-C2", "length_angstrom": 1.362}
{"bond": "C2-F3", "length_angstrom": 1.359}
{"bond": "C2-C4", "length_angstrom": 1.511}
{"bond": "C4-N5", "length_angstrom": 1.455}
{"bond": "N5-C6", "length_angstrom": 1.459}
{"bond": "C6-C7", "length_angstrom": 1.536}
{"bond": "C7-C8", "length_angstrom": 1.524}
{"bond": "C8-C9", "length_angstrom": 1.529}
{"bond": "C9-C10", "length_angstrom": 1.537}
{"bond": "C10-C11", "length_angstrom": 1.505}
{"bond": "C11-F12", "length_angstrom": 1.365}
{"bond": "C11-F13", "length_angstrom": 1.361}
{"bond": "N5-C14", "length_angstrom": 1.444}
{"bond": "C14-C15", "length_angstrom": 1.573}
{"bond": "C15-C16", "length_angstrom": 1.557}
{"bond": "C16-C17", "length_angstrom": 1.515}
{"bond": "C17-C18", "length_angstrom": 1.572}
{"bond": "C18-O19", "length_angstrom": 1.463}
{"bond": "O19-C20", "length_angstrom": 1.407}
{"bond": "C10-C6", "length_angstrom": 1.564}
{"bond": "C20-C14", "length_angstrom": 1.539}
{"bond": "C20-C16", "length_angstrom": 1.489}

{"angle": "F1-C2-F3", "value_degrees": 106.9}
{"angle": "F1-C2-C4", "value_degrees": 108.4}
{"angle": "F3-C2-C4", "value_degrees": 109.9}
{"angle": "C2-C4-N5", "value_degrees": 111.9}
{"angle": "C4-N5-C6", "value_degrees": 114.2}
{"angle": "C4-N5-C14", "value_degrees": 110.5}
{"angle": "C6-N5-C14", "value_degrees": 113.5}
{"angle": "N5-C6-C7", "value_degrees": 112.2}
{"angle": "N5-C6-C10", "value_degrees": 116.4}
{"angle": "C7-C6-C10", "value_degrees": 105.4}
{"angle": "C6-C7-C8", "value_degrees": 104.7}
{"angle": "C7-C8-C9", "value_degrees": 102.6}
{"angle": "C8-C9-C10", "value_degrees": 104.0}
{"angle": "C9-C10-C11", "value_degrees": 110.5}

FC(F)CN([C@H]1C[C@H]2CCO[C@H]21)[C@H]1CCC[C@H]1C(F)F

{"bond": "F1-C2", "length_angstrom": 1.361}
{"bond": "C2-F3", "length_angstrom": 1.364}
{"bond": "C2-C4", "length_angstrom": 1.516}
{"bond": "C4-N5", "length_angstrom": 1.452}
{"bond": "N5-C6", "length_angstrom": 1.450}
{"bond": "C6-C7", "length_angstrom": 1.547}
{"bond": "C7-C8", "length_angstrom": 1.546}
{"bond": "C8-C9", "length_angstrom": 1.522}
{"bond": "C9-C10", "length_angstrom": 1.524}
{"bond": "C10-O11", "length_angstrom": 1.428}
{"bond": "O11-C12", "length_angstrom": 1.414}
{"bond": "N5-C13", "length_angstrom": 1.462}
{"bond": "C13-C14", "length_angstrom": 1.528}
{"bond": "C14-C15", "length_angstrom": 1.523}
{"bond": "C15-C16", "length_angstrom": 1.534}
{"bond": "C16-C17", "length_angstrom": 1.550}
{"bond": "C17-C18", "length_angstrom": 1.513}
{"bond": "C18-F19", "length_angstrom": 1.364}
{"bond": "C18-F20", "length_angstrom": 1.367}
{"bond": "C12-C6", "length_angstrom": 1.563}
{"bond": "C17-C13", "length_angstrom": 1.554}
{"bond": "C12-C8", "length_angstrom": 1.549}

{"angle": "F1-C2-F3", "value_degrees": 106.8}
{"angle": "F1-C2-C4", "value_degrees": 108.7}
{"angle": "F3-C2-C4", "value_degrees": 110.7}
{"angle": "C2-C4-N5", "value_degrees": 116.5}
{"angle": "C4-N5-C6", "value_degrees": 114.9}
{"angle": "C4-N5-C13", "value_degrees": 111.6}
{"angle": "C6-N5-C13", "value_degrees": 116.4}
{"angle": "N5-C6-C7", "value_degrees": 116.2}
{"angle": "N5-C6-C12", "value_degrees": 117.0}
{"angle": "C7-C6-C12", "value_degrees": 89.2}
{"angle": "C6-C7-C8", "value_degrees": 90.3}
{"angle": "C7-C8-C9", "value_degrees": 114.8}
{"angle": "C7-C8-C12", "value_degrees": 89.7}
{"angle": "C9-C8-C12", "value_degrees": 103.9}